**Bonds broken and formed (calculated, gas phase, 298.15 K, bond dissociation enthalpies in kcal/mol, machine-learned potential, ±0.5 kcal/mol)**

COS(=O)(=O)OCSC + S → CSCS + COS(=O)(=O)O; broken C-O in COS(=O)(=O)OCSC 80.9, S-H in S 90.9; formed C-S in CSCS 67.0, O-H in COS(=O)(=O)O 108.9; ΔH 171.8 - 175.9 = -4.1 kcal/mol